Relaxed molecules, calculated positions (Å). Atoms in the order of the SMILES, hydrogens last

# CP(C)CNC(=O)CC=O

Double bonds: C6=O7, C9=O10

{"atoms": ["C", "P", "C", "C", "N", "C", "O", "C", "C", "O", "H", "H", "H", "H", "H", "H", "H", "H", "H", "H", "H", "H"],
 "positions": [[1.39, -0.2, -2.22], [-0.29, -0.94, -2.19], [-0.06, -2.16, -0.84], [-1.2, 0.39, -1.28], [-0.64, 0.8, -0.01], [-1.11, 0.33, 1.16], [-2.07, -0.42, 1.26], [-0.41, 0.8, 2.43], [0.96, 1.42, 2.38], [1.56, 1.75, 1.38], [1.74, 0.08, -1.23], [2.08, -0.92, -2.64], [1.39, 0.68, -2.86], [-1.02, -2.56, -0.54], [0.56, -2.98, -1.21], [0.43, -1.72, 0.03], [-2.21, 0.03, -1.08], [-1.28, 1.25, -1.94], [0.22, 1.32, 0.02], [-0.38, -0.04, 3.12], [-1.07, 1.54, 2.91], [1.42, 1.57, 3.37]]}

# CP(C)CSC(=O)C[C@@H]1CO1

Double bond: C6=O7

{"atoms": ["C", "P", "C", "C", "S", "C", "O", "C", "C", "C", "O", "H", "H", "H", "H", "H", "H", "H", "H", "H", "H", "H", "H", "H"],
 "positions": [[2.05, -0.21, 3.51], [1.02, -1.3, 2.45], [2.15, -1.49, 1.02], [-0.1, 0.01, 1.78], [-1.17, -0.62, 0.47], [-0.37, 0.06, -0.95], [0.62, 0.75, -0.92], [-1.07, -0.29, -2.24], [-1.56, 0.97, -2.91], [-2.92, 1.45, -2.68], [-2.56, 0.79, -3.91], [2.9, -0.78, 3.89], [1.47, 0.15, 4.35], [2.44, 0.65, 2.95], [2.99, -2.12, 1.33], [1.64, -2.0, 0.21], [2.52, -0.53, 0.66], [-0.74, 0.38, 2.57], [0.47, 0.84, 1.35], [-1.91, -0.96, -2.07], [-0.35, -0.79, -2.89], [-0.79, 1.69, -3.15], [-3.58, 0.87, -2.04], [-3.15, 2.5, -2.78]]}

# C#CC[SiH2]OCNC(C)=O

Double bond: C8=O10
Triple bond: C1#C2

{"atoms": ["C", "C", "C", "Si", "O", "C", "N", "C", "C", "O", "H", "H", "H", "H", "H", "H", "H", "H", "H", "H", "H"],
 "positions": [[0.16, 3.16, 2.43], [-0.56, 2.53, 1.7], [-1.39, 1.69, 0.84], [-1.31, -0.11, 1.34], [0.23, -0.65, 1.46], [1.28, -0.37, 0.56], [1.26, -1.22, -0.6], [0.46, -0.93, -1.66], [0.44, -1.95, -2.77], [-0.19, 0.1, -1.72], [0.77, 3.74, 3.07], [-2.44, 2.01, 0.9], [-1.09, 1.78, -0.2], [-1.88, -0.3, 2.68], [-2.09, -0.9, 0.36], [1.23, 0.66, 0.22], [2.21, -0.54, 1.09], [1.66, -2.14, -0.53], [-0.59, -2.29, -2.91], [1.08, -2.81, -2.58], [0.76, -1.47, -3.69]]}

# C=C[C@@H](F)C[C@H](C#CC)C=C

Double bonds: C1=C2, C10=C11
Triple bond: C7#C8

{"atoms": ["C", "C", "C", "F", "C", "C", "C", "C", "C", "C", "C", "H", "H", "H", "H", "H", "H", "H", "H", "H", "H", "H", "H", "H"],
 "positions": [[2.18, 2.87, -2.04], [1.97, 1.96, -1.09], [0.63, 1.43, -0.72], [-0.37, 2.09, -1.44], [0.5, -0.05, -0.99], [-0.84, -0.64, -0.51], [-0.97, -0.52, 0.94], [-1.03, -0.42, 2.14], [-1.12, -0.29, 3.59], [-0.99, -2.05, -1.01], [-1.15, -3.13, -0.25], [1.36, 3.3, -2.59], [3.18, 3.21, -2.27], [2.8, 1.54, -0.54], [0.42, 1.63, 0.34], [1.31, -0.58, -0.49], [0.6, -0.21, -2.07], [-1.64, -0.04, -0.97], [-0.88, 0.72, 3.91], [-2.13, -0.51, 3.94], [-0.44, -0.98, 4.09], [-0.95, -2.15, -2.09], [-1.24, -4.11, -0.7], [-1.2, -3.06, 0.82]]}